Isomers of C7H10N2 (computed, gas phase, 298.15 K, ±0.4 kcal/mol)

| isomer | enthalpy above the lowest of these (kcal/mol) |
| --- | --- |
| CCc1ccnc(N)c1 | 0.0 |
| CCc1ccncc1N | 6.7 |
| CNc1cccc(N)c1 | 8.6 |
| CC[C@H](C#N)CCC#N | 15.0 |
| CN(C)c1ccncc1 | 19.9 |
| Cc1ccccc1NN | 27.2 |
| CCc1ccc(C)nn1 | 27.4 |
| CC(C)/C=C/C=N/C#N | 37.3 |
| C=C(C)C/C(C#N)=N/C | 39.3 |
| C=CN[C@H](C=C)CC#N | 44.1 |
| N#CCC1=C[C@H](CN)C1 | 49.8 |
| CC#C[C@](N)(C#N)CC | 53.0 |